**Bond dissociation enthalpies of CSCOC(=O)CN[N+](=O)[O-] (calculated, isolated molecules, 298.15 K, ±0.5 kcal/mol)**

bond	radicals formed	bond dissociation enthalpy (kcal/mol)
N-N	CSCOC(=O)C[NH] + O=[N+][O-]	49.9
C-S	C[S] + [CH2]OC(=O)CN[N+](=O)[O-]	72.7
C-S	methyl radical ([CH3]) + O=C(CN[N+](=O)[O-])OC[S]	73.7
C-O	[CH2]SC + [O]C(=O)CN[N+](=O)[O-]	84.1
C-N	[CH2]C(=O)OCSC + [NH][N+](=O)[O-]	86.1
C-C	CSCO[C]=O + [CH2]N[N+](=O)[O-]	86.5
C-H	CSCOC(=O)[CH]N[N+](=O)[O-] + hydrogen atom ([H])	86.8
C-H	CS[CH]OC(=O)CN[N+](=O)[O-] + hydrogen atom ([H])	95.1
C-H	[CH2]SCOC(=O)CN[N+](=O)[O-] + hydrogen atom ([H])	95.4
C-O	CSC[O] + O=[C]CN[N+](=O)[O-]	98.6
N-H	CSCOC(=O)C[N][N+](=O)[O-] + hydrogen atom ([H])	104.1